# Bonds broken and formed, calculated (isolated molecules, 298.15 K, bond dissociation enthalpies in kJ/mol, ±2 kJ/mol)

NC(=O)c1nc(N(O)C(F)(F)F)cs1 + CCl -> C + NC(=O)c1nc(N(O)C(F)(F)F)c(Cl)s1: ΔH 4.8 kJ/mol
  broken: H-C in NC(=O)c1nc(N(O)C(F)(F)F)cs1 503.0, C-Cl in CCl 349.7
  formed: H-C in C 438.0, C-Cl in NC(=O)c1nc(N(O)C(F)(F)F)c(Cl)s1 409.9

O=C(O)CCOC(=O)O + OO -> O=C(O)CO + O=C(O)OCO: ΔH -233.7 kJ/mol
  broken: C-C in O=C(O)CCOC(=O)O 360.5, O-O in OO 209.5
  formed: C-O in O=C(O)CO 379.1, C-O in O=C(O)OCO 424.6

CCc1cnc(C#N)cn1 + OO -> O + CC(O)c1cnc(C#N)cn1: ΔH -269.2 kJ/mol
  broken: H-C in CCc1cnc(C#N)cn1 359.5, O-O in OO 209.5
  formed: H-O in O 496.4, C-O in CC(O)c1cnc(C#N)cn1 341.8

CCN1CCC(C(C)C)C1 + BrBr -> CCBr + CC(C)C1CCN(Br)C1: ΔH 30.8 kJ/mol
  broken: C-N in CCN1CCC(C(C)C)C1 325.1, Br-Br in BrBr 192.5
  formed: C-Br in CCBr 296.5, N-Br in CC(C)C1CCN(Br)C1 190.3

c1c[nH]c(C2CC2)n1 + CCl -> C + Clc1c[nH]c(C2CC2)n1: ΔH -16.9 kJ/mol
  broken: H-C in c1c[nH]c(C2CC2)n1 491.0, C-Cl in CCl 349.7
  formed: H-C in C 438.0, C-Cl in Clc1c[nH]c(C2CC2)n1 419.6